**Computed electron affinities of radicals (isolated molecules, 298.15 K, ±0.5 kcal/mol)**

{"radical": "[CH2]S(=O)(=O)COCBr", "anion": "[CH2-]S(=O)(=O)COCBr", "electron_affinity_kcal_per_mol": 62.4}
{"radical": "CS(=O)(=O)[CH]OCBr", "anion": "CS(=O)(=O)[CH-]OCBr", "electron_affinity_kcal_per_mol": 54.4}
{"radical": "[CH2]S(=O)(=O)COCC=O", "anion": "[CH2-]S(=O)(=O)COCC=O", "electron_affinity_kcal_per_mol": 59.4}
{"radical": "CS(=O)(=O)[CH]OCC=O", "anion": "CS(=O)(=O)[CH-]OCC=O", "electron_affinity_kcal_per_mol": 48.4}
{"radical": "CS(=O)(=O)CO[CH]C=O", "anion": "CS(=O)(=O)CO[CH-]C=O", "electron_affinity_kcal_per_mol": 50.8}
{"radical": "[CH2]S(=O)(=O)COCCN", "anion": "[CH2-]S(=O)(=O)COCCN", "electron_affinity_kcal_per_mol": 55.1}
{"radical": "CS(=O)(=O)[CH]OCCN", "anion": "CS(=O)(=O)[CH-]OCCN", "electron_affinity_kcal_per_mol": 42.7}
{"radical": "CS(=O)(=O)COCC[NH]", "anion": "CS(=O)(=O)COCC[NH-]", "electron_affinity_kcal_per_mol": 33.3}
{"radical": "[CH2]S(=O)(=O)COCCO", "anion": "[CH2-]S(=O)(=O)COCCO", "electron_affinity_kcal_per_mol": 59.9}
{"radical": "CS(=O)(=O)[CH]OCCO", "anion": "CS(=O)(=O)[CH-]OCCO", "electron_affinity_kcal_per_mol": 48.0}
{"radical": "CS(=O)(=O)COCC[O]", "anion": "CS(=O)(=O)COCC[O-]", "electron_affinity_kcal_per_mol": 65.3}
{"radical": "[CH2]S(=O)(=O)COCCl", "anion": "[CH2-]S(=O)(=O)COCCl", "electron_affinity_kcal_per_mol": 60.7}
{"radical": "CS(=O)(=O)[CH]OCCl", "anion": "CS(=O)(=O)[CH-]OCCl", "electron_affinity_kcal_per_mol": 52.7}
{"radical": "[CH2]S(=O)(=O)COCS", "anion": "[CH2-]S(=O)(=O)COCS", "electron_affinity_kcal_per_mol": 59.9}
{"radical": "CS(=O)(=O)[CH]OCS", "anion": "CS(=O)(=O)[CH-]OCS", "electron_affinity_kcal_per_mol": 48.8}
{"radical": "CS(=O)(=O)COC[S]", "anion": "CS(=O)(=O)COC[S-]", "electron_affinity_kcal_per_mol": 65.6}
{"radical": "[CH2]S(=O)COCS", "anion": "[CH2-]S(=O)COCS", "electron_affinity_kcal_per_mol": 50.7}
{"radical": "CS(=O)[CH]OCS", "anion": "CS(=O)[CH-]OCS", "electron_affinity_kcal_per_mol": 42.3}
{"radical": "CS(=O)COC[S]", "anion": "CS(=O)COC[S-]", "electron_affinity_kcal_per_mol": 63.5}